## Reaction energies, computed (gas phase, 298.15 K, ±3 kJ/mol)

| reaction | reaction enthalpy (kJ/mol) | Gibbs energy of reaction (kJ/mol) |
| --- | --- | --- |
| COC(=O)CC(=O)OCC(C)(C)C + methane, C -> ethane, CC + COC(=O)CC(=O)OCC(C)C | 21 | 15 |
| COC(=O)CC(=O)OCC(C)(C)C + chlorine, ClCl -> COC(=O)CC(=O)OCC(C)(C)CCl + hydrogen chloride, Cl | -124 | -119 |
| COC(=O)CC(=O)OCC(C)C + chlorine, ClCl -> COC(=O)CC(=O)OCC(C)(C)Cl + hydrogen chloride, Cl | -137 | -132 |
| COC(=O)CC(=O)OCC(C)C + chlorine, ClCl -> COC(=O)CC(=O)OC(Cl)C(C)C + hydrogen chloride, Cl | -127 | -124 |